Bonds broken and formed, computed (isolated molecules, 298.15 K, bond dissociation enthalpies in kJ/mol, machine-learned potential, ±2 kJ/mol)

COC=CC(F)F + [H][H] -> C=CC(F)F + CO
Broken: C-O in COC=CC(F)F 430, H-H in [H][H] 435
Formed: C-H in C=CC(F)F 468, O-H in CO 438
ΔH = 865 - 906 = -41 kJ/mol

C#Cc1ccc(C(C)(C)C)nc1 + F -> CC(C)(C)c1ccc(F)cn1 + C#C
Broken: C-C in C#Cc1ccc(C(C)(C)C)nc1 588, F-H in F 570
Formed: C-F in CC(C)(C)c1ccc(F)cn1 526, C-H in C#C 557
ΔH = 1158 - 1083 = 75 kJ/mol

COC(=O)CN=CCC(N)=O + Br -> COC(=O)CN=CBr + CC(N)=O
Broken: C-C in COC(=O)CN=CCC(N)=O 381, Br-H in Br 365
Formed: C-Br in COC(=O)CN=CBr 306, C-H in CC(N)=O 412
ΔH = 746 - 718 = 28 kJ/mol